Bonds broken and formed (computed, gas phase, 298.15 K, bond dissociation enthalpies in kJ/mol, from a machine-learned potential, ±2 kJ/mol)

CC(C)c1c[nH]c(C(F)(F)F)n1 + chloromethane, CCl → Cc1c[nH]c(C(F)(F)F)n1 + CC(C)Cl; broken C-C in CC(C)c1c[nH]c(C(F)(F)F)n1 454.3, C-Cl in chloromethane, CCl 349.7; formed C-C in Cc1c[nH]c(C(F)(F)F)n1 462.8, C-Cl in CC(C)Cl 356.8; ΔH 804.0 - 819.6 = -15.6 kJ/mol

c1n[nH]c2c1CCN2 + hydrogen chloride, Cl → Clc1n[nH]c2c1CCN2 + hydrogen, [H][H]; broken C-H in c1n[nH]c2c1CCN2 486.5, Cl-H in hydrogen chloride, Cl 431.1; formed C-Cl in Clc1n[nH]c2c1CCN2 416.8, H-H in hydrogen, [H][H] 435.4; ΔH 917.6 - 852.2 = 65.4 kJ/mol